Electron affinities of radicals, calculated (gas phase, 298.15 K, ±2 kJ/mol)

radical: anion, electron affinity (kJ/mol)
- C#CN1CC[C](C(=O)O)CC1: C#CN1CC[C-](C(=O)O)CC1, 179.4
- [C]#CN1CCC(C(C)(C)C)CC1: [C-]#CN1CCC(C(C)(C)C)CC1, 187.3
- [C]#CN1CCC(C=C)CC1: [C-]#CN1CCC(C=C)CC1, 192.1
- [C]#CN1CCC(C(F)(F)F)CC1: [C-]#CN1CCC(C(F)(F)F)CC1, 215.0
- [C]#CN1CCC(C(=O)O)CC1: [C-]#CN1CCC(C(=O)O)CC1, 219.5
- C#CN1CCC(C([O])=O)CC1: C#CN1CCC(C(=O)[O-])CC1, 355.7